Conformers, calculated (gas phase, atoms numbered as in the SMILES, hydrogens last, from a machine-learned potential, ±0.1 kcal/mol)

O=CCOCO

conformer	shape	energy above the lowest (kcal/mol)
1	O1-C2-C3-O4 6°; C2-C3-O4-C5 -91°; C3-O4-C5-O6 54°; O4-C5-O6-H12 49°; hydrogen bond O6-H···O1 2.24 Å	0.00
2	O1-C2-C3-O4 -10°; C2-C3-O4-C5 65°; C3-O4-C5-O6 -105°; O4-C5-O6-H12 61°; hydrogen bond O6-H···O1 1.98 Å	0.62
3	O1-C2-C3-O4 4°; C2-C3-O4-C5 -76°; C3-O4-C5-O6 -69°; O4-C5-O6-H12 -66°	0.85
4	O1-C2-C3-O4 -161°; C2-C3-O4-C5 83°; C3-O4-C5-O6 -64°; O4-C5-O6-H12 -72°	0.87
5	O1-C2-C3-O4 180°; C2-C3-O4-C5 -178°; C3-O4-C5-O6 -66°; O4-C5-O6-H12 -67°	0.89

O=CCOCOc1ccccc1

conformer	shape	energy above the lowest (kcal/mol)
1	O1-C2-C3-O4 -163°; C2-C3-O4-C5 80°; C3-O4-C5-O6 -63°; O4-C5-O6-C7 -77°; C5-O6-C7-C8 -168°	0.00
2	O1-C2-C3-O4 -4°; C2-C3-O4-C5 75°; C3-O4-C5-O6 64°; O4-C5-O6-C7 73°; C5-O6-C7-C8 169°	0.53
3	O1-C2-C3-O4 -169°; C2-C3-O4-C5 -179°; C3-O4-C5-O6 63°; O4-C5-O6-C7 73°; C5-O6-C7-C8 -11°	0.68
4	O1-C2-C3-O4 -178°; C2-C3-O4-C5 175°; C3-O4-C5-O6 61°; O4-C5-O6-C7 74°; C5-O6-C7-C8 -11°	0.69

O=CCOCc1ccc(C(F)(F)F)cc1

conformer	shape	energy above the lowest (kcal/mol)
1	O1-C2-C3-O4 4°; C2-C3-O4-C5 -73°; C3-O4-C5-C6 -67°; O4-C5-C6-C7 -46°; C8-C9-C10-F11 -155°	0.00
2	O1-C2-C3-O4 180°; C2-C3-O4-C5 176°; C3-O4-C5-C6 68°; O4-C5-C6-C7 45°; C8-C9-C10-F11 -150°	0.03
3	O1-C2-C3-O4 177°; C2-C3-O4-C5 -178°; C3-O4-C5-C6 -67°; O4-C5-C6-C7 -52°; C8-C9-C10-F11 30°	0.03
4	O1-C2-C3-O4 2°; C2-C3-O4-C5 -76°; C3-O4-C5-C6 161°; O4-C5-C6-C7 119°; C8-C9-C10-F11 145°	0.35

O=CCOCc1ccc(Cl)cc1

conformer	shape	energy above the lowest (kcal/mol)
1	O1-C2-C3-O4 178°; C2-C3-O4-C5 -179°; C3-O4-C5-C6 -68°; O4-C5-C6-C7 132°	0.00
2	O1-C2-C3-O4 4°; C2-C3-O4-C5 -72°; C3-O4-C5-C6 -64°; O4-C5-C6-C7 130°	0.07
3	O1-C2-C3-O4 -2°; C2-C3-O4-C5 76°; C3-O4-C5-C6 -170°; O4-C5-C6-C7 73°	0.64
4	O1-C2-C3-O4 -3°; C2-C3-O4-C5 72°; C3-O4-C5-C6 172°; O4-C5-C6-C7 -45°	1.00

O=[N+]([O-])COCBr

conformer	shape	energy above the lowest (kcal/mol)
1	O1-N2-C4-O5 172°; N2-C4-O5-C6 79°; C4-O5-C6-Br7 69°	0.00
2	O1-N2-C4-O5 -16°; N2-C4-O5-C6 -100°; C4-O5-C6-Br7 65°	3.09
3	O1-N2-C4-O5 89°; N2-C4-O5-C6 180°; C4-O5-C6-Br7 -180°	10.30

O=[N+]([O-])COCCO

conformer	shape	energy above the lowest (kcal/mol)
1	O1-N2-C4-O5 0°; N2-C4-O5-C6 -79°; C4-O5-C6-C7 -172°; O5-C6-C7-O8 62°; C6-C7-O8-H15 -60°	0.00
2	O1-N2-C4-O5 -177°; N2-C4-O5-C6 94°; C4-O5-C6-C7 -76°; O5-C6-C7-O8 -61°; C6-C7-O8-H15 69°; hydrogen bond O8-H···O3 2.10 Å	0.04
3	O1-N2-C4-O5 6°; N2-C4-O5-C6 93°; C4-O5-C6-C7 -70°; O5-C6-C7-O8 75°; C6-C7-O8-H15 -158°	0.50
4	O1-N2-C4-O5 -9°; N2-C4-O5-C6 81°; C4-O5-C6-C7 95°; O5-C6-C7-O8 -68°; C6-C7-O8-H15 172°	0.89
5	O1-N2-C4-O5 -93°; N2-C4-O5-C6 -67°; C4-O5-C6-C7 -63°; O5-C6-C7-O8 69°; C6-C7-O8-H15 42°	3.48